# Computed vibrations (gas phase, harmonic)

## C=C[C@H](O)S(=O)(=O)c1c(F)ccc(C#N)c1C, C11H10FNO3S

Harmonic vibrations (cm^-1): 38, 45, 75, 84, 108, 138, 154, 177, 194, 227, 237, 270, 273, 290, 301, 338, 369, 404, 420, 448, 450, 481, 490, 525, 549, 580, 607, 624, 635, 669, 724, 753, 800, 847, 851, 946, 968, 982, 1001, 1022, 1030, 1056, 1065, 1143, 1159, 1190, 1203, 1250, 1251, 1277, 1292, 1318, 1323, 1382, 1408, 1420, 1435, 1462, 1483, 1496, 1513, 1622, 1635, 1692, 2279, 3004, 3075, 3151, 3163, 3166, 3191, 3210, 3228, 3260, 3786
Zero-point energy: 512.7 kJ/mol
Entropy at 298.15 K (vibrations below 60 cm^-1 counted as 60): 534.4 J/(mol K)
Rotational constants (GHz): 0.666, 0.358, 0.317

## C=C[C@H](O)c1c(C#CC2(CN)CNC2)cnnc1C(F)F, C14H16F2N4O

Harmonic vibrations (cm^-1): 12, 30, 49, 60, 78, 84, 96, 117, 132, 150, 156, 168, 185, 221, 231, 256, 275, 279, 300, 307, 327, 380, 408, 418, 420, 460, 490, 537, 555, 576, 582, 606, 626, 643, 658, 704, 711, 780, 818, 849, 876, 882, 931, 947, 949, 952, 956, 960, 997, 1018, 1028, 1028, 1041, 1064, 1090, 1090, 1100, 1125, 1130, 1150, 1158, 1179, 1213, 1233, 1249, 1264, 1269, 1296, 1313, 1323, 1329, 1334, 1354, 1374, 1379, 1387, 1418, 1428, 1448, 1458, 1472, 1506, 1515, 1531, 1579, 1606, 1661, 1690, 2281, 2989, 3029, 3033, 3091, 3092, 3116, 3118, 3144, 3153, 3172, 3197, 3247, 3501, 3550, 3595, 3772
Zero-point energy: 766.2 kJ/mol
Entropy at 298.15 K (vibrations below 60 cm^-1 counted as 60): 617.8 J/(mol K)
Rotational constants (GHz): 0.580, 0.169, 0.150

## C=C[C@H](O)c1nncs1, C5H6N2OS

Harmonic vibrations (cm^-1): 37, 77, 156, 208, 297, 347, 381, 398, 450, 537, 611, 640, 695, 780, 818, 832, 915, 941, 956, 1014, 1059, 1104, 1161, 1200, 1257, 1292, 1309, 1343, 1415, 1453, 1469, 1507, 1695, 2997, 3148, 3173, 3243, 3245, 3740
Zero-point energy: 286.5 kJ/mol
Entropy at 298.15 K (vibrations below 60 cm^-1 counted as 60): 383.8 J/(mol K)
Rotational constants (GHz): 2.599, 1.114, 0.809

## C=C[C@H](O)c1nnns1, C4H5N3OS

Harmonic vibrations (cm^-1): 39, 75, 158, 197, 291, 347, 380, 397, 453, 547, 610, 657, 674, 744, 818, 926, 951, 962, 1014, 1051, 1107, 1156, 1211, 1284, 1293, 1311, 1345, 1395, 1462, 1483, 1697, 2995, 3150, 3175, 3246, 3768
Zero-point energy: 253.4 kJ/mol
Entropy at 298.15 K (vibrations below 60 cm^-1 counted as 60): 383.7 J/(mol K)
Rotational constants (GHz): 2.670, 1.110, 0.811